Conformers, computed (isolated molecules, atoms numbered as in the SMILES, hydrogens last, ±0.4 kJ/mol)

C(=N/[C@@]12CNC[C@@H]1CCCCO2)/c1ccncn1:

conformer: shape | ΔE (kJ/mol)
1: C1-N2-C3-C4 100°; N2-C1-C13-C14 -48° | 0.00
2: C1-N2-C3-C4 89°; N2-C1-C13-C14 125° | 5.33
3: C1-N2-C3-C4 91°; N2-C1-C13-C14 125° | 6.70
4: C1-N2-C3-C4 61°; N2-C1-C13-C14 24° | 8.38

C(=N/[C@@]12CNC[C@H]1CCCCO2)/c1ccncn1:

1: C1-N2-C3-C4 111°; N2-C1-C13-C14 -59° | 0.00
2: C1-N2-C3-C4 91°; N2-C1-C13-C14 -39° | 4.18
3: C1-N2-C3-C4 91°; N2-C1-C13-C14 119° | 7.28
4: C1-N2-C3-C4 69°; N2-C1-C13-C14 8° | 10.33

C(=N\[C@@]12CNC[C@@H]1CCCCO2)/c1ccncn1:

1: C1-N2-C3-C4 125°; N2-C1-C13-C14 0° | 0.00
2: C1-N2-C3-C4 100°; N2-C1-C13-C14 2° | 2.38
3: C1-N2-C3-C4 110°; N2-C1-C13-C14 2° | 4.69
4: C1-N2-C3-C4 123°; N2-C1-C13-C14 0° | 7.39

C(=N\[C@@]12CNC[C@H]1CCCCO2)/c1ccncn1:

1: C1-N2-C3-C4 117°; N2-C1-C13-C14 1° | 0.00
2: C1-N2-C3-C4 106°; N2-C1-C13-C14 -1° | 8.00
3: C1-N2-C3-C4 99°; N2-C1-C13-C14 1° | 9.16